Calculated bond dissociation enthalpies of CC(=O)N1C=CC=CC1 (isolated molecules, 298.15 K, some bonds left out, ±0.02 eV)

| bond | radicals formed | bond dissociation enthalpy (eV) |
| --- | --- | --- |
| C-C | [CH3] + O=[C]N1C=CC=CC1 | 3.792 |
| C-N | C[C]=O + C1=CC[N]C=C1 | 3.100 |
| C-H | [CH2]C(=O)N1C=CC=CC1 + [H] | 4.273 |
| C-H | CC(=O)N1[C]=CC=CC1 + [H] | 4.730 |
| C-H | CC(=O)N1C=[C]C=CC1 + [H] | 5.010 |
| C-H | CC(=O)N1C=C[C]=CC1 + [H] | 4.875 |
| C-H | CC(=O)N1[CH]C=CC=C1 + [H] | 2.986 |